Bond dissociation enthalpy by substituent, calculated (gas phase, 298.15 K, ±0.5 kcal/mol):

| substituent | molecule | product | bond dissociation enthalpy (kcal/mol) |
| --- | --- | --- | --- |
| tert-butyl | C#Cc1cc(C(C)(C)C)[nH]n1 | C#Cc1[c]c(C(C)(C)C)[nH]n1 + [H] | 120.9 |
| isopropyl | C#Cc1cc(C(C)C)[nH]n1 | C#Cc1[c]c(C(C)C)[nH]n1 + [H] | 121.1 |
| cyclopropyl | C#Cc1cc(C2CC2)[nH]n1 | C#Cc1[c]c(C2CC2)[nH]n1 + [H] | 121.1 |
| dimethylamino | C#Cc1cc(N(C)C)[nH]n1 | C#Cc1[c]c(N(C)C)[nH]n1 + [H] | 121.1 |
| aminomethyl | C#Cc1cc(CN)[nH]n1 | C#Cc1[c]c(CN)[nH]n1 + [H] | 121.2 |
| benzyl | C#Cc1cc(Cc2ccccc2)[nH]n1 | C#Cc1[c]c(Cc2ccccc2)[nH]n1 + [H] | 121.2 |
| phenyl | C#Cc1cc(-c2ccccc2)[nH]n1 | C#Cc1[c]c(-c2ccccc2)[nH]n1 + [H] | 121.2 |
| methylthio | C#Cc1cc(SC)[nH]n1 | C#Cc1[c]c(SC)[nH]n1 + [H] | 121.4 |
| vinyl | C#Cc1cc(C=C)[nH]n1 | C#Cc1[c]c(C=C)[nH]n1 + [H] | 121.4 |
| amino | C#Cc1cc(N)[nH]n1 | C#Cc1[c]c(N)[nH]n1 + [H] | 121.4 |
| H | C#Cc1cc[nH]n1 | C#Cc1[c]c[nH]n1 + [H] | 121.5 |
| acetamido | C#Cc1cc(NC(C)=O)[nH]n1 | C#Cc1[c]c(NC(C)=O)[nH]n1 + [H] | 121.5 |
| hydroxy | C#Cc1cc(O)[nH]n1 | C#Cc1[c]c(O)[nH]n1 + [H] | 121.8 |
| mercapto | C#Cc1cc(S)[nH]n1 | C#Cc1[c]c(S)[nH]n1 + [H] | 121.9 |
| ethynyl | C#Cc1cc(C#C)[nH]n1 | C#Cc1[c]c(C#C)[nH]n1 + [H] | 122.1 |
| methoxycarbonyl | C#Cc1cc(C(=O)OC)[nH]n1 | C#Cc1[c]c(C(=O)OC)[nH]n1 + [H] | 122.2 |
| acetoxy | C#Cc1cc(OC(C)=O)[nH]n1 | C#Cc1[c]c(OC(C)=O)[nH]n1 + [H] | 122.3 |
| chloro | C#Cc1cc(Cl)[nH]n1 | C#Cc1[c]c(Cl)[nH]n1 + [H] | 122.5 |
| cyano | C#Cc1cc(C#N)[nH]n1 | C#Cc1[c]c(C#N)[nH]n1 + [H] | 122.6 |
| fluoro | C#Cc1cc(F)[nH]n1 | C#Cc1[c]c(F)[nH]n1 + [H] | 122.8 |

| substituent | molecule | product | bond dissociation enthalpy (kcal/mol) |
| --- | --- | --- | --- |
| aminomethyl | NCCC(=O)c1cccc(C(N)=O)c1 | NCCC(=O)c1c[c]cc(C(N)=O)c1 + [H] | 112.8 |
| dimethylamino | CN(C)CC(=O)c1cccc(C(N)=O)c1 | CN(C)CC(=O)c1c[c]cc(C(N)=O)c1 + [H] | 112.9 |
| phenyl | NC(=O)c1cccc(C(=O)Cc2ccccc2)c1 | NC(=O)c1c[c]cc(C(=O)Cc2ccccc2)c1 + [H] | 112.9 |
| carbamoyl | NC(=O)CC(=O)c1cccc(C(N)=O)c1 | NC(=O)CC(=O)c1c[c]cc(C(N)=O)c1 + [H] | 113.0 |
| acetyl | CC(=O)CC(=O)c1cccc(C(N)=O)c1 | CC(=O)CC(=O)c1c[c]cc(C(N)=O)c1 + [H] | 113.0 |
| methoxycarbonyl | COC(=O)CC(=O)c1cccc(C(N)=O)c1 | COC(=O)CC(=O)c1c[c]cc(C(N)=O)c1 + [H] | 113.0 |
| ethyl | CCCC(=O)c1cccc(C(N)=O)c1 | CCCC(=O)c1c[c]cc(C(N)=O)c1 + [H] | 113.0 |
| formyl | NC(=O)c1cccc(C(=O)CC=O)c1 | NC(=O)c1c[c]cc(C(=O)CC=O)c1 + [H] | 113.0 |
| ethynyl | C#CCC(=O)c1cccc(C(N)=O)c1 | C#CCC(=O)c1c[c]cc(C(N)=O)c1 + [H] | 113.1 |
| H | CC(=O)c1cccc(C(N)=O)c1 | CC(=O)c1c[c]cc(C(N)=O)c1 + [H] | 113.1 |
| methylsulfonyl | CS(=O)(=O)CC(=O)c1cccc(C(N)=O)c1 | CS(=O)(=O)CC(=O)c1c[c]cc(C(N)=O)c1 + [H] | 113.1 |
| amino | NCC(=O)c1cccc(C(N)=O)c1 | NCC(=O)c1c[c]cc(C(N)=O)c1 + [H] | 113.2 |
| bromo | NC(=O)c1cccc(C(=O)CBr)c1 | NC(=O)c1c[c]cc(C(=O)CBr)c1 + [H] | 113.2 |
| hydroxymethyl | NC(=O)c1cccc(C(=O)CCO)c1 | NC(=O)c1c[c]cc(C(=O)CCO)c1 + [H] | 113.2 |
| tert-butyl | CC(C)(C)CC(=O)c1cccc(C(N)=O)c1 | CC(C)(C)CC(=O)c1c[c]cc(C(N)=O)c1 + [H] | 113.2 |
| mercapto | NC(=O)c1cccc(C(=O)CS)c1 | NC(=O)c1c[c]cc(C(=O)CS)c1 + [H] | 113.2 |
| cyano | N#CCC(=O)c1cccc(C(N)=O)c1 | N#CCC(=O)c1c[c]cc(C(N)=O)c1 + [H] | 113.2 |
| vinyl | C=CCC(=O)c1cccc(C(N)=O)c1 | C=CCC(=O)c1c[c]cc(C(N)=O)c1 + [H] | 113.3 |
| hydroxy | NC(=O)c1cccc(C(=O)CO)c1 | NC(=O)c1c[c]cc(C(=O)CO)c1 + [H] | 113.4 |
| carboxy | NC(=O)c1cccc(C(=O)CC(=O)O)c1 | NC(=O)c1c[c]cc(C(=O)CC(=O)O)c1 + [H] | 113.5 |

| substituent | molecule | product | bond dissociation enthalpy (kcal/mol) |
| --- | --- | --- | --- |
| methylsulfonyl | CC(CN)CS(C)(=O)=O | C[C](CN)CS(C)(=O)=O + [H] | 94.7 |
| mercapto | CC(CN)CS | C[C](CN)CS + [H] | 95.5 |
| hydroxymethyl | CC(CN)CCO | C[C](CN)CCO + [H] | 95.8 |
| carboxy | CC(CN)CC(=O)O | C[C](CN)CC(=O)O + [H] | 96.1 |
| benzyl | CC(CN)CCc1ccccc1 | C[C](CN)CCc1ccccc1 + [H] | 96.2 |
| methylthio | CSCC(C)CN | CSC[C](C)CN + [H] | 96.4 |
| isopropyl | CC(C)CC(C)CN | C[C](CN)CC(C)C + [H] | 96.6 |
| cyclopropyl | CC(CN)CC1CC1 | C[C](CN)CC1CC1 + [H] | 96.8 |
| trifluoromethyl | CC(CN)CC(F)(F)F | C[C](CN)CC(F)(F)F + [H] | 97.0 |
| H | CC(C)CN | C[C](C)CN + [H] | 97.1 |
| aminomethyl | CC(CN)CCN | C[C](CN)CCN + [H] | 97.2 |
| acetoxy | CC(=O)OCC(C)CN | C[C](CN)COC(C)=O + [H] | 97.2 |
| vinyl | C=CCC(C)CN | C=CC[C](C)CN + [H] | 97.5 |
| fluoro | CC(CN)CF | C[C](CN)CF + [H] | 97.5 |
| amino | CC(CN)CN | C[C](CN)CN + [H] | 97.5 |
| nitro | CC(CN)C[N+](=O)[O-] | C[C](CN)C[N+](=O)[O-] + [H] | 97.5 |
| methoxycarbonyl | COC(=O)CC(C)CN | COC(=O)C[C](C)CN + [H] | 97.8 |
| methoxy | COCC(C)CN | COC[C](C)CN + [H] | 98.2 |
| acetamido | CC(=O)NCC(C)CN | C[C](CN)CNC(C)=O + [H] | 98.2 |
| hydroxy | CC(CN)CO | C[C](CN)CO + [H] | 98.9 |